Computed conformers of O=C(C[C@H]1CCOC1)[C@@H]1CCCCCNC1 (gas phase, atoms numbered as in the SMILES, hydrogens last, ±0.1 kcal/mol):

| conformer | shape | ΔE (kcal/mol) |
| --- | --- | --- |
| 1 | O1-C2-C3-C4 -13°; C2-C3-C4-C5 176°; O1-C2-C9-C10 90° | 0.00 |
| 2 | O1-C2-C3-C4 85°; C2-C3-C4-C5 -179°; O1-C2-C9-C10 107° | 1.45 |
| 3 | O1-C2-C3-C4 19°; C2-C3-C4-C5 69°; O1-C2-C9-C10 26° | 1.77 |
| 4 | O1-C2-C3-C4 7°; C2-C3-C4-C5 174°; O1-C2-C9-C10 125° | 2.12 |
| 5 | O1-C2-C3-C4 -14°; C2-C3-C4-C5 180°; O1-C2-C9-C10 -141° | 2.73 |